Enthalpies of isomers, computed (isolated molecules, 298.15 K, ±0.2 kcal/mol)

**C12H15FSi**

isomer	relative enthalpy (kcal/mol)
Fc1ccc([C@H]2C=CCC[C@H]2[SiH3])cc1	0.4
Fc1ccc([C@H]2C=CCC[C@@H]2[SiH3])cc1	0.0

**C6H10O3**

isomer	relative enthalpy (kcal/mol)
CCO/C=C\CC(=O)O	0.8
CCO/C=C/CC(=O)O	0.0